Heats of reaction, computed (isolated molecules, 298.15 K, ±0.5 to 1 kcal/mol)

reaction: type; heat of reaction (kcal/mol)
- O=[N+]([O-])CC=NO + ClCl ⇌ O=[N+]([O-])C(Cl)C=NO + Cl: chlorination of a saturated carbon; -23.2
- O=[N+]([O-])CC=NO + C ⇌ C=NO + CC[N+](=O)[O-]: exchange of groups with methane; 3.0
- O=[N+]([O-])CC=NO + C ⇌ CC=NO + C[N+](=O)[O-]: exchange of groups with methane; 0.3
- O=[N+]([O-])CC=NO + 3 [H][H] ⇌ NCC=NO + 2 O: reduction of the nitro group with hydrogen; -105.8
- O=[N+]([O-])c1ccc(C(CC2CC2)=NO)cc1 + ClCl ⇌ O=[N+]([O-])c1ccc(C(CC2CC2)=NO)c(Cl)c1 + Cl: chlorination of the aromatic ring; -26.4
- O=[N+]([O-])c1ccc(C(CC2CC2)=NO)cc1 + ClCl ⇌ O=[N+]([O-])c1ccc(C(CC2CC2)=NO)cc1Cl + Cl: chlorination of the aromatic ring; -21.7
- O=[N+]([O-])c1ccc(C(CC2CC2)=NO)cc1 + O[N+](=O)[O-] ⇌ O=[N+]([O-])c1ccc(C(CC2CC2)=NO)cc1[N+](=O)[O-] + O: nitration of the aromatic ring with nitric acid; -19.2
- O=[N+]([O-])c1ccc(C(CC2CC2)=NO)cc1 + 3 [H][H] ⇌ Nc1ccc(C(CC2CC2)=NO)cc1 + 2 O: reduction of the nitro group with hydrogen; -109.8